## Bond dissociation enthalpies (computed, isolated molecules, 298.15 K, some bonds left out, machine-learned potential, ±0.02 eV)

### CSCC(=O)OCC#N

{"bond": "C-S", "radicals_formed": "C[S] + [CH2]C(=O)OCC#N", "bond_dissociation_enthalpy_ev": 2.961}
{"bond": "C-O", "radicals_formed": "CSCC([O])=O + [CH2]C#N", "bond_dissociation_enthalpy_ev": 3.199}
{"bond": "C-S", "radicals_formed": "[CH3] (methyl radical) + N#CCOC(=O)C[S]", "bond_dissociation_enthalpy_ev": 3.286}
{"bond": "C-H", "radicals_formed": "CS[CH]C(=O)OCC#N + [H] (hydrogen atom)", "bond_dissociation_enthalpy_ev": 3.696}
{"bond": "C-C", "radicals_formed": "[CH2]SC + N#CCO[C]=O", "bond_dissociation_enthalpy_ev": 3.772}
{"bond": "C-H", "radicals_formed": "CSCC(=O)O[CH]C#N + [H] (hydrogen atom)", "bond_dissociation_enthalpy_ev": 3.935}
{"bond": "C-H", "radicals_formed": "[CH2]SCC(=O)OCC#N + [H] (hydrogen atom)", "bond_dissociation_enthalpy_ev": 4.121}
{"bond": "C-O", "radicals_formed": "CSC[C]=O + N#CC[O]", "bond_dissociation_enthalpy_ev": 4.321}
{"bond": "C-C", "radicals_formed": "[CH2]OC(=O)CSC + [C]#N", "bond_dissociation_enthalpy_ev": 4.958}

### C#CC(=C)C=CSC

{"bond": "C-S", "radicals_formed": "C#CC(=C)C=C[S] + [CH3] (methyl radical)", "bond_dissociation_enthalpy_ev": 2.809}
{"bond": "C-S", "radicals_formed": "[CH]=CC(=C)C#C + C[S]", "bond_dissociation_enthalpy_ev": 3.773}
{"bond": "C-H", "radicals_formed": "C#CC(=C)C=CS[CH2] + [H] (hydrogen atom)", "bond_dissociation_enthalpy_ev": 4.063}
{"bond": "C-H", "radicals_formed": "C#CC(=C)[C]=CSC + [H] (hydrogen atom)", "bond_dissociation_enthalpy_ev": 4.478}
{"bond": "C-H", "radicals_formed": "C#CC(=C)C=[C]SC + [H] (hydrogen atom)", "bond_dissociation_enthalpy_ev": 4.564}
{"bond": "C-C", "radicals_formed": "C#C[C]=C + [CH]=CSC", "bond_dissociation_enthalpy_ev": 4.647}
{"bond": "C-H", "radicals_formed": "[CH]=C(C#C)C=CSC + [H] (hydrogen atom)", "bond_dissociation_enthalpy_ev": 4.929}
{"bond": "C-C", "radicals_formed": "[C]#C + C=[C]C=CSC", "bond_dissociation_enthalpy_ev": 5.437}
{"bond": "C-H", "radicals_formed": "[C]#CC(=C)C=CSC + [H] (hydrogen atom)", "bond_dissociation_enthalpy_ev": 5.653}

### O=CCC(=O)OO

{"bond": "O-O", "radicals_formed": "[O]C(=O)CC=O + [OH] (hydroxyl radical)", "bond_dissociation_enthalpy_ev": 2.025}
{"bond": "C-C", "radicals_formed": "[CH]=O (formyl radical) + [CH2]C(=O)OO", "bond_dissociation_enthalpy_ev": 3.338}
{"bond": "C-O", "radicals_formed": "O=[C]CC=O + [O]O", "bond_dissociation_enthalpy_ev": 3.552}
{"bond": "C-H", "radicals_formed": "O=[C]CC(=O)OO + [H] (hydrogen atom)", "bond_dissociation_enthalpy_ev": 3.923}
{"bond": "C-H", "radicals_formed": "O=C[CH]C(=O)OO + [H] (hydrogen atom)", "bond_dissociation_enthalpy_ev": 3.964}
{"bond": "O-H", "radicals_formed": "[O]OC(=O)CC=O + [H] (hydrogen atom)", "bond_dissociation_enthalpy_ev": 4.200}

### CCCNC(=O)COC

{"bond": "C-C", "radicals_formed": "[CH2]C (ethyl radical) + [CH2]NC(=O)COC", "bond_dissociation_enthalpy_ev": 3.578}
{"bond": "C-O", "radicals_formed": "[CH2]C(=O)NCCC + C[O] (methoxy radical)", "bond_dissociation_enthalpy_ev": 3.601}
{"bond": "C-O", "radicals_formed": "CCCNC(=O)C[O] + [CH3] (methyl radical)", "bond_dissociation_enthalpy_ev": 3.616}
{"bond": "C-C", "radicals_formed": "CCCN[C]=O + [CH2]OC", "bond_dissociation_enthalpy_ev": 3.695}
{"bond": "C-H", "radicals_formed": "CCCNC(=O)[CH]OC + [H] (hydrogen atom)", "bond_dissociation_enthalpy_ev": 3.882}
{"bond": "C-C", "radicals_formed": "[CH3] (methyl radical) + [CH2]CNC(=O)COC", "bond_dissociation_enthalpy_ev": 3.915}
{"bond": "C-H", "radicals_formed": "CC[CH]NC(=O)COC + [H] (hydrogen atom)", "bond_dissociation_enthalpy_ev": 4.037}
{"bond": "C-H", "radicals_formed": "[CH2]OCC(=O)NCCC + [H] (hydrogen atom)", "bond_dissociation_enthalpy_ev": 4.207}
{"bond": "C-N", "radicals_formed": "CCC[NH] + COC[C]=O", "bond_dissociation_enthalpy_ev": 4.298}
{"bond": "C-H", "radicals_formed": "C[CH]CNC(=O)COC + [H] (hydrogen atom)", "bond_dissociation_enthalpy_ev": 4.310}
{"bond": "C-N", "radicals_formed": "[CH2]CC + COCC([NH])=O", "bond_dissociation_enthalpy_ev": 4.321}
{"bond": "C-H", "radicals_formed": "[CH2]CCNC(=O)COC + [H] (hydrogen atom)", "bond_dissociation_enthalpy_ev": 4.397}
{"bond": "N-H", "radicals_formed": "CCC[N]C(=O)COC + [H] (hydrogen atom)", "bond_dissociation_enthalpy_ev": 4.787}